Isomers of C20H34N2O (computed, isolated molecules, 298.15 K, ±1.4 kJ/mol):

isomer	enthalpy above the lowest of these (kJ/mol)
CC#C[C@H]1C[C@](O)(C(C)(C)C)[C@H]2N[C@@H](NC3CCCCC3)C[C@H]12	42.7
CC#C[C@H]1C[C@](O)(C(C)(C)C)[C@H]2N[C@H](NC3CCCCC3)C[C@H]12	33.7
CC#C[C@H]1C[C@](O)(C(C)(C)C)[C@H]2N[C@H](NC3CCCCC3)C[C@@H]12	0.0
CC#C[C@H]1C[C@](O)(C(C)(C)C)[C@@H]2N[C@H](NC3CCCCC3)C[C@@H]12	67.9